Conformers (computed, isolated molecules, atoms numbered as in the SMILES, hydrogens last, ±0.4 kJ/mol)

C=Cc1ccc(C(N)=O)nn1

{"conformer": "1", "shape": "C1-C2-C3-C4 1°; C5-C6-C7-N8 180°; C6-C7-N8-H17 0°", "relative_energy_kj_per_mol": 0.0}
{"conformer": "2", "shape": "C1-C2-C3-C4 -180°; C5-C6-C7-N8 -180°; C6-C7-N8-H17 -1°", "relative_energy_kj_per_mol": 0.4}

CP(C)[C@@H]1N[C@H]1CCO

{"conformer": "1", "shape": "C1-P2-C4-N5 -93°; N5-C6-C7-C8 -63°; C6-C7-C8-O9 71°; C7-C8-O9-H23 -38°; hydrogen bond O9-H···N5 2.04 Å", "relative_energy_kj_per_mol": 0.0}
{"conformer": "2", "shape": "C1-P2-C4-N5 -95°; N5-C6-C7-C8 159°; C6-C7-C8-O9 -66°; C7-C8-O9-H23 57°", "relative_energy_kj_per_mol": 8.2}
{"conformer": "3", "shape": "C1-P2-C4-N5 -98°; N5-C6-C7-C8 150°; C6-C7-C8-O9 61°; C7-C8-O9-H23 178°", "relative_energy_kj_per_mol": 8.4}
{"conformer": "4", "shape": "C1-P2-C4-N5 -91°; N5-C6-C7-C8 -78°; C6-C7-C8-O9 -178°; C7-C8-O9-H23 -175°", "relative_energy_kj_per_mol": 10.5}
{"conformer": "5", "shape": "C1-P2-C4-N5 -90°; N5-C6-C7-C8 156°; C6-C7-C8-O9 179°; C7-C8-O9-H23 -179°", "relative_energy_kj_per_mol": 12.3}

COCCC(=O)C=[N+]=[N-]

{"conformer": "1", "shape": "C1-O2-C3-C4 87°; O2-C3-C4-C5 71°; C3-C4-C5-O6 88°; C4-C5-C7-N8 1°", "relative_energy_kj_per_mol": 0.0}
{"conformer": "2", "shape": "C1-O2-C3-C4 78°; O2-C3-C4-C5 180°; C3-C4-C5-O6 -94°; C4-C5-C7-N8 2°", "relative_energy_kj_per_mol": 5.0}

Fc1ccc(C=C=COC(F)(F)F)cc1

{"conformer": "1", "shape": "C4-C5-C6-C7 4°; C7-C8-O9-C10 4°; C8-O9-C10-F11 178°", "relative_energy_kj_per_mol": 0.0}
{"conformer": "2", "shape": "C4-C5-C6-C7 -179°; C7-C8-O9-C10 154°; C8-O9-C10-F11 180°", "relative_energy_kj_per_mol": 1.4}
{"conformer": "3", "shape": "C4-C5-C6-C7 0°; C7-C8-O9-C10 -173°; C8-O9-C10-F11 180°", "relative_energy_kj_per_mol": 1.6}
{"conformer": "4", "shape": "C4-C5-C6-C7 178°; C7-C8-O9-C10 156°; C8-O9-C10-F11 61°", "relative_energy_kj_per_mol": 1.7}

NC(=O)CC(=O)/C=C/CS

{"conformer": "1", "shape": "H11-N1-C2-O3 -169°; N1-C2-C4-C5 -64°; C2-C4-C5-O6 89°; C4-C5-C7-C8 10°; C7-C8-C9-S10 118°", "relative_energy_kj_per_mol": 0.0}
{"conformer": "2", "shape": "H11-N1-C2-O3 170°; N1-C2-C4-C5 61°; C2-C4-C5-O6 -88°; C4-C5-C7-C8 -9°; C7-C8-C9-S10 117°", "relative_energy_kj_per_mol": 1.8}
{"conformer": "3", "shape": "H11-N1-C2-O3 7°; N1-C2-C4-C5 24°; C2-C4-C5-O6 -16°; C4-C5-C7-C8 2°; C7-C8-C9-S10 -116°; hydrogen bond N1-H···O6 1.94 Å", "relative_energy_kj_per_mol": 2.0}
{"conformer": "4", "shape": "H11-N1-C2-O3 167°; N1-C2-C4-C5 29°; C2-C4-C5-O6 -21°; C4-C5-C7-C8 178°; C7-C8-C9-S10 117°; hydrogen bond N1-H···O6 1.95 Å", "relative_energy_kj_per_mol": 2.8}
{"conformer": "5", "shape": "H11-N1-C2-O3 -168°; N1-C2-C4-C5 -66°; C2-C4-C5-O6 91°; C4-C5-C7-C8 11°; C7-C8-C9-S10 116°", "relative_energy_kj_per_mol": 3.1}

NC(=O)CC(=O)/C=C\CS

{"conformer": "1", "shape": "H11-N1-C2-O3 -167°; N1-C2-C4-C5 -43°; C2-C4-C5-O6 43°; C4-C5-C7-C8 -159°; C7-C8-C9-S10 -95°; hydrogen bond N1-H···O6 2.01 Å", "relative_energy_kj_per_mol": 0.0}
{"conformer": "2", "shape": "H11-N1-C2-O3 -9°; N1-C2-C4-C5 -38°; C2-C4-C5-O6 32°; C4-C5-C7-C8 161°; C7-C8-C9-S10 96°; hydrogen bond N1-H···O6 1.98 Å", "relative_energy_kj_per_mol": 0.2}
{"conformer": "3", "shape": "H11-N1-C2-O3 -4°; N1-C2-C4-C5 -84°; C2-C4-C5-O6 117°; C4-C5-C7-C8 168°; C7-C8-C9-S10 92°", "relative_energy_kj_per_mol": 5.7}
{"conformer": "4", "shape": "H11-N1-C2-O3 7°; N1-C2-C4-C5 25°; C2-C4-C5-O6 -19°; C4-C5-C7-C8 -171°; C7-C8-C9-S10 119°; hydrogen bond N1-H···O6 1.96 Å", "relative_energy_kj_per_mol": 6.9}